Tautomers, computed (gas phase, 298.15 K, ±0.9 kcal/mol)

| tautomer A | tautomer B | ΔH (A to B) (kcal/mol) | ΔG (A to B) (kcal/mol) |
| --- | --- | --- | --- |
| COC1CNCC2CCCCC21C(=O)Nc1nc[nH]n1 | COC1CNCC2CCCCC21C(=O)Nc1ncn[nH]1 | -12.7 | -12.1 |
| COC1CNCC2CCCCC21C(=O)N=c1[nH]cn[nH]1 | COC1CNCC2CCCCC21C(=O)Nc1ncn[nH]1 | -12.7 | -12.9 |
| COC1CNCC2CCCCC21C(O)=Nc1nc[nH]n1 | COC1CNCC2CCCCC21C(=O)Nc1ncn[nH]1 | -14.7 | -15.1 |
| COC1CNCC2CCCCC21C(O)=Nc1ncn[nH]1 | COC1CNCC2CCCCC21C(=O)Nc1ncn[nH]1 | -10.4 | -10.7 |